## Calculated vibrations (gas phase, harmonic)

### Cn1cnnc1C(=O)N[C@]12NCCCC[C@@H](NO)[C@H]1[C@@H]([N+](=O)[O-])N2, C12H20N8O4

Frequencies (harmonic, cm-1): 19, 32, 40, 55, 72, 95, 113, 123, 126, 137, 162, 165, 182, 188, 224, 231, 246, 269, 283, 293, 303, 326, 341, 351, 386, 398, 421, 473, 489, 498, 514, 542, 578, 601, 609, 648, 666, 691, 708, 729, 739, 749, 795, 797, 829, 847, 853, 855, 867, 889, 911, 952, 961, 976, 984, 1017, 1025, 1048, 1064, 1076, 1082, 1091, 1093, 1105, 1140, 1160, 1161, 1173, 1183, 1197, 1216, 1225, 1234, 1241, 1264, 1282, 1297, 1304, 1313, 1315, 1338, 1361, 1376, 1378, 1389, 1391, 1398, 1403, 1411, 1413, 1424, 1440, 1464, 1483, 1489, 1490, 1492, 1497, 1502, 1513, 1520, 1527, 1544, 1590, 1616, 1739, 3015, 3023, 3032, 3035, 3055, 3068, 3071, 3077, 3079, 3084, 3090, 3092, 3168, 3171, 3270, 3500, 3509, 3510, 3583, 3819
Zero-point energy: 226.0 kcal/mol
Entropy at 298.15 K (vibrations below 60 cm^-1 counted as 60): 643.9 J/(mol K)
Rotational constants (GHz): 0.443, 0.145, 0.129

### Cn1cnnc1C[C@H](c1csc(S(C)(=O)=O)c1)[Si](C)(C)C, C13H21N3O2S2Si

Frequencies (harmonic, cm-1): 20, 29, 35, 39, 70, 77, 88, 100, 108, 116, 136, 158, 164, 176, 193, 203, 205, 215, 217, 224, 232, 235, 272, 283, 305, 312, 335, 354, 406, 417, 463, 489, 537, 563, 593, 609, 650, 661, 675, 684, 687, 701, 704, 712, 733, 763, 774, 780, 810, 824, 836, 864, 870, 874, 889, 892, 922, 970, 974, 979, 998, 1017, 1054, 1061, 1084, 1151, 1155, 1172, 1186, 1209, 1226, 1227, 1252, 1277, 1284, 1286, 1292, 1354, 1357, 1382, 1394, 1414, 1432, 1445, 1458, 1459, 1462, 1462, 1462, 1466, 1471, 1475, 1485, 1494, 1498, 1518, 1557, 1563, 1564, 3004, 3022, 3023, 3026, 3046, 3056, 3060, 3102, 3103, 3104, 3105, 3109, 3115, 3129, 3134, 3157, 3165, 3178, 3214, 3227, 3265
Zero-point energy: 208.2 kcal/mol
Entropy at 298.15 K (vibrations below 60 cm^-1 counted as 60): 687.0 J/(mol K)
Rotational constants (GHz): 0.372, 0.169, 0.136

### Cn1cnnc1Cc1nnc2ncccc2n1, C10H9N7

Frequencies (harmonic, cm-1): 21, 41, 69, 98, 109, 167, 186, 210, 262, 303, 315, 404, 414, 461, 481, 507, 544, 560, 613, 656, 673, 704, 708, 767, 798, 801, 828, 839, 860, 900, 947, 974, 977, 989, 1012, 1039, 1056, 1082, 1088, 1156, 1163, 1185, 1228, 1249, 1252, 1302, 1325, 1344, 1373, 1395, 1422, 1445, 1461, 1466, 1466, 1497, 1514, 1527, 1558, 1562, 1571, 1597, 1650, 3057, 3062, 3138, 3150, 3163, 3174, 3203, 3218, 3265
Zero-point energy: 122.4 kcal/mol
Entropy at 298.15 K (vibrations below 60 cm^-1 counted as 60): 482.5 J/(mol K)
Rotational constants (GHz): 1.317, 0.253, 0.236